Bonds broken and formed, computed (gas phase, 298.15 K, bond dissociation enthalpies in kJ/mol, from a machine-learned potential, ±2 kJ/mol):

CC(C)(C)COCS + ClCl (chlorine) -> Cl (hydrogen chloride) + CC(C)(CCl)COCS
Broken: H-C in CC(C)(C)COCS 429.1, Cl-Cl in ClCl (chlorine) 242.0
Formed: H-Cl in Cl (hydrogen chloride) 431.1, C-Cl in CC(C)(CCl)COCS 361.4
ΔH = 671.1 - 792.5 = -121.4 kJ/mol